Conformers (computed, gas phase, atoms numbered as in the SMILES, hydrogens last, ±0.4 kJ/mol)

C=C[C@H](OC/C=C\CCO)c1ccc(C#N)cc1:

conformer	shape	energy above the lowest (kJ/mol)
1	C1-C2-C3-O4 0°; C2-C3-O4-C5 166°; C3-O4-C5-C6 172°; O4-C5-C6-C7 17°; C6-C7-C8-C9 -97°; hydrogen bond O10-H···O4 1.90 Å	0.00
2	C1-C2-C3-O4 -122°; C2-C3-O4-C5 171°; C3-O4-C5-C6 -167°; O4-C5-C6-C7 -89°; C6-C7-C8-C9 35°; hydrogen bond O10-H···O4 2.01 Å	3.28
3	C1-C2-C3-O4 1°; C2-C3-O4-C5 169°; C3-O4-C5-C6 176°; O4-C5-C6-C7 -111°; C6-C7-C8-C9 -94°	5.61
4	C1-C2-C3-O4 1°; C2-C3-O4-C5 169°; C3-O4-C5-C6 179°; O4-C5-C6-C7 -115°; C6-C7-C8-C9 -98°	5.79

OC[C@H]1CCC[C@H](C(F)(F)F)C1:

conformer	shape	energy above the lowest (kJ/mol)
1	H13-O1-C2-C3 -179°; O1-C2-C3-C4 177°; C6-C7-C8-F9 178°; C2 on C3 axial; C8 on C7 equatorial	0.00
2	H13-O1-C2-C3 179°; O1-C2-C3-C4 60°; C6-C7-C8-F9 58°; C2 on C3 axial; C8 on C7 equatorial	0.13
3	H13-O1-C2-C3 84°; O1-C2-C3-C4 -65°; C6-C7-C8-F9 59°; C2 on C3 axial; C8 on C7 equatorial	7.46
4	H13-O1-C2-C3 -179°; O1-C2-C3-C4 -66°; C6-C7-C8-F9 55°	15.78
5	H13-O1-C2-C3 179°; O1-C2-C3-C4 -65°; C6-C7-C8-F9 174°	16.66

O=C(Br)Cc1ccco1:

conformer	shape	energy above the lowest (kJ/mol)
1	O1-C2-C4-C5 -124°; C2-C4-C5-C6 -116°	0.00
2	O1-C2-C4-C5 122°; C2-C4-C5-C6 -74°	2.37

c1scc2cc3c(cc12)CCCCCC3:

conformer	shape	energy above the lowest (kJ/mol)
1	differs in other angles	0.00
2	differs in other angles	16.47
3	differs in other angles	22.69
4	differs in other angles	30.59

CO[C@](O)(CF)c1ccc(C(F)(F)F)cc1:

conformer	shape	energy above the lowest (kJ/mol)
1	C1-O2-C3-O4 -56°; O2-C3-O4-H20 -69°; O2-C3-C5-F6 70°; O2-C3-C7-C8 -143°; C9-C10-C11-F12 -148°	0.00
2	C1-O2-C3-O4 -64°; O2-C3-O4-H20 -51°; O2-C3-C5-F6 -62°; O2-C3-C7-C8 44°; C9-C10-C11-F12 155°	9.14
3	C1-O2-C3-O4 64°; O2-C3-O4-H20 66°; O2-C3-C5-F6 -53°; O2-C3-C7-C8 -157°; C9-C10-C11-F12 -86°	9.30
4	C1-O2-C3-O4 60°; O2-C3-O4-H20 -91°; O2-C3-C5-F6 81°; O2-C3-C7-C8 -147°; C9-C10-C11-F12 -88°	13.35
5	C1-O2-C3-O4 61°; O2-C3-O4-H20 59°; O2-C3-C5-F6 69°; O2-C3-C7-C8 -158°; C9-C10-C11-F12 -89°	14.62

CS(=O)(=O)[C@]12C[C@H](NO)[C@@H](Br)S[C@H]1CCN2:

conformer	shape	energy above the lowest (kJ/mol)
1	C1-S2-C5-C6 57°; C6-C7-N8-O9 75°; C7-N8-O9-H24 -127°	0.00
2	C1-S2-C5-C6 -65°; C6-C7-N8-O9 -70°; C7-N8-O9-H24 126°	1.56
3	C1-S2-C5-C6 -61°; C6-C7-N8-O9 72°; C7-N8-O9-H24 -129°; S2 on C5 equatorial; N16 on C5 axial; N8 on C7 equatorial; Br11 on C10 equatorial; C14 on C13 equatorial	3.11
4	C1-S2-C5-C6 -49°; C6-C7-N8-O9 -71°; C7-N8-O9-H24 129°; S2 on C5 equatorial; N16 on C5 axial; N8 on C7 equatorial; Br11 on C10 equatorial; C14 on C13 equatorial	7.76
5	C1-S2-C5-C6 -52°; C6-C7-N8-O9 75°; C7-N8-O9-H24 -132°	8.38